**Calculated conformers (gas phase, atoms numbered as in the SMILES, hydrogens last, ±0.1 kcal/mol)**

O=C(Oc1cnsn1)[C@]12CCN[C@H]1C[C@@H]1OCCC[C@H]12:

conformer: shape | ΔE (kcal/mol)
1: O1-C2-O3-C4 0°; C2-O3-C4-C5 -34°; O1-C2-C9-C10 -6°; C14 on C15 equatorial; C9 on C20 equatorial | 0.00
2: O1-C2-O3-C4 0°; C2-O3-C4-C5 34°; O1-C2-C9-C10 -130°; C14 on C15 equatorial; C9 on C20 equatorial | 0.13
3: O1-C2-O3-C4 0°; C2-O3-C4-C5 31°; O1-C2-C9-C10 -8°; C14 on C15 equatorial; C9 on C20 equatorial | 0.51
4: O1-C2-O3-C4 0°; C2-O3-C4-C5 31°; O1-C2-C9-C10 -136°; C14 on C15 equatorial; C9 on C20 equatorial | 0.83
5: O1-C2-O3-C4 -1°; C2-O3-C4-C5 40°; O1-C2-C9-C10 103°; C14 on C15 equatorial; C9 on C20 equatorial | 1.35

O=C(Oc1cnsn1)[C@]12CCN[C@H]1C[C@@H]1OCCC[C@@H]12:

1: O1-C2-O3-C4 0°; C2-O3-C4-C5 -43°; O1-C2-C9-C10 126°; C14 on C15 axial; C9 on C20 equatorial | 0.00
2: O1-C2-O3-C4 -1°; C2-O3-C4-C5 48°; O1-C2-C9-C10 -38°; C14 on C15 axial; C9 on C20 equatorial | 0.97
3: O1-C2-O3-C4 5°; C2-O3-C4-C5 -45°; O1-C2-C9-C10 131° | 2.29
4: O1-C2-O3-C4 -4°; C2-O3-C4-C5 43°; O1-C2-C9-C10 -27° | 2.40
5: O1-C2-O3-C4 -3°; C2-O3-C4-C5 -45°; O1-C2-C9-C10 -46° | 3.17

O=C(Oc1cnsn1)[C@H]1CC[C@H]2CCC[C@H]2C1:

1: O1-C2-O3-C4 -1°; C2-O3-C4-C5 43°; O1-C2-C9-C10 -16° | 0.00
2: O1-C2-O3-C4 -1°; C2-O3-C4-C5 -30°; O1-C2-C9-C10 -16° | 0.07
3: O1-C2-O3-C4 3°; C2-O3-C4-C5 -22°; O1-C2-C9-C10 -104° | 0.53
4: O1-C2-O3-C4 -2°; C2-O3-C4-C5 -10°; O1-C2-C9-C10 -16° | 0.57
5: O1-C2-O3-C4 2°; C2-O3-C4-C5 -33°; O1-C2-C9-C10 -106° | 0.90

O=C(Oc1cnsn1)[C@H]1CC[C@@H]2CCC[C@H]2C1:

1: O1-C2-O3-C4 -1°; C2-O3-C4-C5 41°; O1-C2-C9-C10 -18°; C2 on C9 equatorial; C13 on C12 equatorial; C15 on C16 equatorial | 0.00
2: O1-C2-O3-C4 2°; C2-O3-C4-C5 -39°; O1-C2-C9-C10 -104°; C2 on C9 equatorial; C13 on C12 equatorial; C15 on C16 equatorial | 0.03
3: O1-C2-O3-C4 -2°; C2-O3-C4-C5 -2°; O1-C2-C9-C10 -18°; C2 on C9 equatorial; C13 on C12 equatorial; C15 on C16 equatorial | 0.17
4: O1-C2-O3-C4 2°; C2-O3-C4-C5 -2°; O1-C2-C9-C10 -99°; C2 on C9 equatorial; C13 on C12 equatorial; C15 on C16 equatorial | 0.24
5: O1-C2-O3-C4 0°; C2-O3-C4-C5 19°; O1-C2-C9-C10 113°; C2 on C9 equatorial; C13 on C12 equatorial; C15 on C16 equatorial | 0.61